Conformers (calculated, gas phase, atoms numbered as in the SMILES, hydrogens last, ±0.004 eV):

**C[C@@H]1O[C@]2(C)CNC[C@@H]2C[C@@H]1CCc1cncnc1Cl**

conformer: shape | ΔE (eV)
1: C10-C11-C12-C13 56°; C11-C12-C13-C14 172°; C12-C13-C14-C15 98°; C1 on C2 equatorial; C5 on C4 axial; C6 on C4 equatorial; C8 on C9 axial; C12 on C11 axial | 0.000
2: C10-C11-C12-C13 59°; C11-C12-C13-C14 59°; C12-C13-C14-C15 -104°; C1 on C2 equatorial; C5 on C4 axial; C6 on C4 equatorial; C8 on C9 axial; C12 on C11 axial | 0.004
3: C10-C11-C12-C13 146°; C11-C12-C13-C14 178°; C12-C13-C14-C15 4°; C1 on C2 equatorial; C5 on C4 axial; C6 on C4 equatorial; C8 on C9 axial; C12 on C11 axial | 0.088
4: C10-C11-C12-C13 141°; C11-C12-C13-C14 -64°; C12-C13-C14-C15 103°; C1 on C2 equatorial; C5 on C4 axial; C6 on C4 equatorial; C8 on C9 axial; C12 on C11 axial | 0.100
5: C10-C11-C12-C13 58°; C11-C12-C13-C14 174°; C12-C13-C14-C15 97° | 0.104

**COC(=O)COCOCBr**

1: C1-O2-C3-O4 1°; O2-C3-C5-O6 -168°; C3-C5-O6-C7 91°; C5-O6-C7-O8 -66°; O6-C7-O8-C9 -70° | 0.000
2: C1-O2-C3-O4 0°; O2-C3-C5-O6 -176°; C3-C5-O6-C7 -76°; C5-O6-C7-O8 -70°; O6-C7-O8-C9 -64° | 0.019
3: C1-O2-C3-O4 -1°; O2-C3-C5-O6 170°; C3-C5-O6-C7 71°; C5-O6-C7-O8 124°; O6-C7-O8-C9 -54° | 0.076
4: C1-O2-C3-O4 1°; O2-C3-C5-O6 -178°; C3-C5-O6-C7 -72°; C5-O6-C7-O8 -69°; O6-C7-O8-C9 144° | 0.082
5: C1-O2-C3-O4 0°; O2-C3-C5-O6 178°; C3-C5-O6-C7 -78°; C5-O6-C7-O8 157°; O6-C7-O8-C9 -74° | 0.106

**CC(=O)/C(=C/c1ccccc1N)c1cncnc1**

1: C1-C2-C4-C5 -2°; C4-C5-C6-C7 42°; C10-C11-N12-H27 -142°; C2-C4-C13-C14 52° | 0.000
2: C1-C2-C4-C5 0°; C4-C5-C6-C7 -126°; C10-C11-N12-H27 158°; C2-C4-C13-C14 -130° | 0.037
3: C1-C2-C4-C5 1°; C4-C5-C6-C7 132°; C10-C11-N12-H27 25°; C2-C4-C13-C14 130° | 0.041
4: C1-C2-C4-C5 164°; C4-C5-C6-C7 -41°; C10-C11-N12-H27 -162°; C2-C4-C13-C14 -63° | 0.054